## Vibrations, calculated (isolated molecules, harmonic)

### CC[C@H]1CC[C@@H](CO)C[C@H](NC)C1, C11H23NO

Harmonic vibrations (cm^-1): 45, 72, 86, 100, 122, 142, 175, 206, 236, 251, 254, 275, 300, 307, 328, 375, 401, 422, 463, 488, 498, 577, 684, 756, 768, 819, 822, 867, 881, 883, 922, 950, 968, 1017, 1032, 1043, 1056, 1072, 1094, 1111, 1112, 1126, 1137, 1138, 1153, 1179, 1192, 1218, 1230, 1248, 1273, 1282, 1306, 1311, 1331, 1345, 1356, 1374, 1376, 1381, 1381, 1401, 1408, 1414, 1418, 1421, 1425, 1460, 1475, 1489, 1490, 1493, 1500, 1507, 1513, 1514, 1515, 1518, 1535, 2915, 2966, 3004, 3009, 3010, 3013, 3017, 3024, 3027, 3034, 3036, 3047, 3056, 3059, 3069, 3080, 3081, 3085, 3108, 3118, 3126, 3522, 3836
Zero-point energy: 880 kJ/mol
Entropy at 298.15 K (vibrations below 60 cm^-1 counted as 60): 498.5 J/(mol K)
Rotational constants (GHz): 1.099, 0.524, 0.402

### CC[C@H]1CC[C@@H](CO)C[C@@H](NC)C1, C11H23NO

Harmonic vibrations (cm^-1): 43, 75, 81, 102, 124, 138, 172, 176, 197, 239, 246, 251, 272, 300, 339, 370, 409, 424, 458, 481, 494, 524, 568, 771, 788, 813, 856, 858, 893, 909, 943, 958, 989, 1021, 1044, 1055, 1065, 1081, 1095, 1104, 1110, 1127, 1136, 1153, 1172, 1188, 1216, 1223, 1229, 1240, 1266, 1277, 1290, 1314, 1319, 1323, 1333, 1347, 1374, 1381, 1395, 1397, 1402, 1410, 1417, 1424, 1452, 1459, 1484, 1486, 1493, 1495, 1499, 1506, 1510, 1513, 1517, 1523, 1529, 2902, 2962, 2989, 2989, 3007, 3014, 3018, 3020, 3025, 3030, 3036, 3037, 3051, 3056, 3067, 3073, 3080, 3090, 3107, 3119, 3125, 3521, 3863
Zero-point energy: 878 kJ/mol
Entropy at 298.15 K (vibrations below 60 cm^-1 counted as 60): 505.2 J/(mol K)
Rotational constants (GHz): 0.869, 0.538, 0.367

### C#CCCC(=O)O[C@H](C=C)C=O, C9H10O3

Harmonic vibrations (cm^-1): 38, 40, 58, 74, 103, 108, 140, 159, 220, 265, 326, 331, 344, 391, 485, 497, 587, 639, 649, 650, 658, 733, 788, 884, 943, 954, 976, 1002, 1022, 1041, 1046, 1083, 1098, 1151, 1198, 1207, 1275, 1317, 1318, 1320, 1353, 1401, 1422, 1452, 1469, 1488, 1694, 1793, 1797, 2180, 2941, 3062, 3071, 3074, 3099, 3119, 3166, 3185, 3261, 3464
Zero-point energy: 446 kJ/mol
Entropy at 298.15 K (vibrations below 60 cm^-1 counted as 60): 483.5 J/(mol K)
Rotational constants (GHz): 2.012, 0.402, 0.347

### CC#CCC(=S)OCc1ccc(Cl)cc1, C12H11ClOS

Harmonic vibrations (cm^-1): 12, 27, 33, 39, 44, 76, 112, 176, 188, 248, 260, 293, 319, 360, 364, 374, 412, 417, 435, 506, 590, 614, 641, 676, 725, 750, 789, 819, 840, 848, 918, 960, 981, 1017, 1034, 1041, 1056, 1060, 1118, 1125, 1167, 1171, 1197, 1227, 1241, 1271, 1308, 1316, 1336, 1356, 1412, 1419, 1443, 1471, 1491, 1492, 1494, 1533, 1625, 1649, 2322, 3046, 3057, 3077, 3119, 3125, 3133, 3135, 3187, 3188, 3209, 3216
Zero-point energy: 519 kJ/mol
Entropy at 298.15 K (vibrations below 60 cm^-1 counted as 60): 529.8 J/(mol K)
Rotational constants (GHz): 0.642, 0.305, 0.239

### CC(=O)NC(=O)/C=C\[C@H](O)c1ccncc1, C11H12N2O3

Harmonic vibrations (cm^-1): 20, 27, 46, 78, 87, 118, 127, 185, 197, 219, 270, 287, 350, 383, 386, 411, 443, 500, 535, 565, 575, 612, 642, 676, 679, 727, 750, 769, 817, 835, 845, 893, 903, 968, 984, 1000, 1007, 1008, 1031, 1055, 1067, 1090, 1095, 1122, 1189, 1228, 1238, 1244, 1248, 1283, 1295, 1331, 1364, 1416, 1428, 1442, 1452, 1460, 1481, 1512, 1533, 1612, 1651, 1677, 1740, 1788, 3011, 3071, 3147, 3160, 3167, 3174, 3180, 3182, 3184, 3228, 3603, 3729
Zero-point energy: 579 kJ/mol
Entropy at 298.15 K (vibrations below 60 cm^-1 counted as 60): 515.5 J/(mol K)
Rotational constants (GHz): 1.801, 0.193, 0.184

### Nc1ccccc1SCC(=O)O, C8H9NO2S

Harmonic vibrations (cm^-1): 24, 40, 98, 120, 176, 214, 270, 289, 363, 380, 408, 470, 473, 509, 548, 564, 626, 651, 663, 690, 741, 763, 786, 854, 864, 888, 919, 959, 989, 1047, 1075, 1122, 1150, 1168, 1176, 1208, 1277, 1277, 1342, 1347, 1380, 1437, 1485, 1521, 1617, 1639, 1670, 1817, 3063, 3119, 3171, 3182, 3193, 3211, 3540, 3657, 3769
Zero-point energy: 425 kJ/mol
Entropy at 298.15 K (vibrations below 60 cm^-1 counted as 60): 441.0 J/(mol K)
Rotational constants (GHz): 1.342, 0.557, 0.520